Isomers, computed (gas phase, 298.15 K)

C9H15F (±0.2 kcal/mol):

{"isomer": "C=C[C@@H](CF)C[C@@H](C)C=C", "delta_h_relative_to_the_lowest_isomer_listed_kcal_per_mol": 0.0}
{"isomer": "C=C[C@@H](CF)C[C@H](C)C=C", "delta_h_relative_to_the_lowest_isomer_listed_kcal_per_mol": 0.2}

C8H12O3 (±0.5 kcal/mol):

{"isomer": "CC[C@@H]1CC[C@@H](C(=O)O)C1=O", "delta_h_relative_to_the_lowest_isomer_listed_kcal_per_mol": 0.0}
{"isomer": "C=CC(=O)CCC(=O)CCO", "delta_h_relative_to_the_lowest_isomer_listed_kcal_per_mol": 33.4}
{"isomer": "C=C[C@@H](C=O)O[C@@H]1CCCO1", "delta_h_relative_to_the_lowest_isomer_listed_kcal_per_mol": 51.5}
{"isomer": "COC(=O)/C=C/[C@@H]1C[C@@H]1OC", "delta_h_relative_to_the_lowest_isomer_listed_kcal_per_mol": 57.3}
{"isomer": "C#CCCC(=O)[C@@H](O)CCO", "delta_h_relative_to_the_lowest_isomer_listed_kcal_per_mol": 61.9}
{"isomer": "CC#CC[C@@H](O)[C@H](O)[C@@H]1CO1", "delta_h_relative_to_the_lowest_isomer_listed_kcal_per_mol": 83.0}

C15H17NO3S2 (±0.3 kcal/mol):

{"isomer": "CCc1csc2ncc(C(=O)[C@@H]3CC[C@H]3S(C)(=O)=O)cc12", "delta_h_relative_to_the_lowest_isomer_listed_kcal_per_mol": 0.0}
{"isomer": "CCc1csc2ncc(C(=O)[C@@H]3CC[C@@H]3S(C)(=O)=O)cc12", "delta_h_relative_to_the_lowest_isomer_listed_kcal_per_mol": 3.4}